## Calculated bond dissociation enthalpies (isolated molecules, 298.15 K, ±0.5 kcal/mol)

### C=C(C)CC(=O)OCC

bond: radicals formed | bond dissociation enthalpy (kcal/mol)
- C-H: [CH]=C(C)CC(=O)OCC + hydrogen atom, [H] | 112.0
- C-H: [CH2]COC(=O)CC(=C)C + hydrogen atom, [H] | 102.8
- C-C: C=[C]CC(=O)OCC + methyl radical, [CH3] | 100.3
- C-O: C=C(C)C[C]=O + CC[O] | 99.4
- C-H: C=C(C)CC(=O)O[CH]C + hydrogen atom, [H] | 97.6
- C-C: C=[C]C + [CH2]C(=O)OCC | 94.0
- C-C: [CH2]OC(=O)CC(=C)C + methyl radical, [CH3] | 90.0
- C-O: C=C(C)CC([O])=O + ethyl radical, [CH2]C | 89.1
- C-H: [CH2]C(=C)CC(=O)OCC + hydrogen atom, [H] | 88.8
- C-H: C=C(C)[CH]C(=O)OCC + hydrogen atom, [H] | 84.2
- C-C: [CH2]C(=C)C + CCO[C]=O | 79.3

### C=C(C)CC(=O)OCCF

- C-F: [CH2]COC(=O)CC(=C)C + fluorine atom, [F] | 112.9
- C-H: [CH]=C(C)CC(=O)OCCF + hydrogen atom, [H] | 112.3
- C-C: C=[C]CC(=O)OCCF + methyl radical, [CH3] | 100.8
- C-O: C=C(C)C[C]=O + [O]CCF | 100.0
- C-H: C=C(C)CC(=O)OC[CH]F + hydrogen atom, [H] | 99.4
- C-H: C=C(C)CC(=O)O[CH]CF + hydrogen atom, [H] | 97.8
- C-C: C=[C]C + [CH2]C(=O)OCCF | 94.5
- C-C: [CH2]OC(=O)CC(=C)C + [CH2]F | 90.8
- C-H: [CH2]C(=C)CC(=O)OCCF + hydrogen atom, [H] | 89.4
- C-O: C=C(C)CC([O])=O + [CH2]CF | 89.0
- C-H: C=C(C)[CH]C(=O)OCCF + hydrogen atom, [H] | 83.3
- C-C: [CH2]C(=C)C + O=[C]OCCF | 80.7

### C=C(C)COC(=O)CC#CC

- C-C: [C]#CCC(=O)OCC(=C)C + methyl radical, [CH3] | 126.2
- C-C: [CH2]C(=O)OCC(=C)C + [C]#CC | 118.4
- C-H: [CH]=C(C)COC(=O)CC#CC + hydrogen atom, [H] | 112.5
- C-C: C=[C]COC(=O)CC#CC + methyl radical, [CH3] | 101.0
- C-O: C=C(C)C[O] + CC#CC[C]=O | 99.5
- C-C: C=[C]C + [CH2]OC(=O)CC#CC | 97.9
- C-H: [CH2]C#CCC(=O)OCC(=C)C + hydrogen atom, [H] | 91.0
- C-H: [CH2]C(=C)COC(=O)CC#CC + hydrogen atom, [H] | 89.5
- C-H: C=C(C)[CH]OC(=O)CC#CC + hydrogen atom, [H] | 85.4
- C-H: C=C(C)COC(=O)[CH]C#CC + hydrogen atom, [H] | 84.6
- C-C: C=C(C)CO[C]=O + [CH2]C#CC | 79.6
- C-O: [CH2]C(=C)C + CC#CCC([O])=O | 75.4